Calculated forces (±0.009 eV/Å), one bond to hydrogen stretched or pressed. Atoms in the order of the SMILES, hydrogens last

molecule,bond,relaxed length (Å),length (Å),"force on H, away from its neighbour (eV/Å)",energy above the relaxed shape (eV)
CC(C)[C@H]1CC[C@H](C(=O)O)C1,C11–H27,1.09,1.00,3.80,0.15